# Calculated effects of one substituent (isolated molecules, 298.15 K, ±2 kJ/mol)

## Condensation of the acid with methylamine with CN

substituent,molecule,product,reaction enthalpy (kJ/mol)
H,O=C(O)NC(=O)O,CNC(=O)NC(=O)O + O,-39
tert-butyl,CC(C)(C)N(C(=O)O)C(=O)O,CNC(=O)N(C(=O)O)C(C)(C)C + O,-39
propargyl,C#CCN(C(=O)O)C(=O)O,C#CCN(C(=O)O)C(=O)NC + O,-39
2-furyl,O=C(O)N(C(=O)O)c1ccco1,CNC(=O)N(C(=O)O)c1ccco1 + O,-37
ethyl,CCN(C(=O)O)C(=O)O,CCN(C(=O)O)C(=O)NC + O,-34
dimethylamino,CN(C)N(C(=O)O)C(=O)O,CNC(=O)N(C(=O)O)N(C)C + O,-33

## Proton affinity

substituent,molecule,product,proton affinity (kJ/mol)
cyano,N#CN1CCC(S)C1,N#C[NH+]1CCC(S)C1,811
ethynyl,C#CN1CCC(S)C1,C#C[NH+]1CCC(S)C1,887
chloro,SC1CCN(Cl)C1,SC1CC[NH+](Cl)C1,891
bromo,SC1CCN(Br)C1,SC1CC[NH+](Br)C1,903
mercapto,SC1CCN(S)C1,SC1CC[NH+](S)C1,906
hydroxy,ON1CCC(S)C1,O[NH+]1CCC(S)C1,911
methoxy,CON1CCC(S)C1,CO[NH+]1CCC(S)C1,926
amino,NN1CCC(S)C1,N[NH+]1CCC(S)C1,941
H,SC1CCNC1,SC1CC[NH2+]C1,948
hydroxymethyl,OCN1CCC(S)C1,OC[NH+]1CCC(S)C1,951
dimethylamino,CN(C)N1CCC(S)C1,CN(C)[NH+]1CCC(S)C1,964
benzyl,SC1CCN(Cc2ccccc2)C1,SC1CC[NH+](Cc2ccccc2)C1,978